# Reaction thermochemistry, calculated (gas phase, 298.15 K, from a machine-learned potential, ±3 kJ/mol)

reaction: heat of reaction (kJ/mol)
C=CCC1(C)OCCO1 + O ⇌ CC(O)CC1(C)OCCO1: -59
C=CCC1(C)OCCO1 + Cl ⇌ CC(Cl)CC1(C)OCCO1: -68
C=CCC1(C)OCCO1 + BrBr ⇌ CC1(CC(Br)CBr)OCCO1: -118
C=CCC1(C)OCCO1 + C=CC=C ⇌ CC1(CC2CC=CCC2)OCCO1: -162
C=CCC1(C)OCCO1 + ClCl ⇌ C=CCC1(C)OCC(Cl)O1 + Cl: -141
C=CCC1(C)OCCO1 + O ⇌ CC1(CCCO)OCCO1: -42
C=CCC1(C)OCCO1 + Cl ⇌ CC1(CCCCl)OCCO1: -63
C=CCC1(C)OCCO1 + ClCl ⇌ C=CC(Cl)C1(C)OCCO1 + Cl: -120
CS(=O)C=CCO ⇌ CS(=O)C=CC=O + [H][H]: 70
CS(=O)C=CCO + ClCl ⇌ CS(=O)C=CC(O)Cl + Cl: -137
CS(=O)C=CCO + ClCl ⇌ O=S(C=CCO)CCl + Cl: -104
CS(=O)C=CCO + [H][H] ⇌ CS(=O)CCCO: -139
CS(=O)C=CCO + Cl ⇌ CS(=O)C(Cl)CCO: -72
CS(=O)C=CCO + C ⇌ CC=CS(C)=O + CO: 21
CS(=O)C=CCO + C ⇌ C=CS(C)=O + CCO: 21
CS(=O)C=CCO + BrBr ⇌ CS(=O)C(Br)C(Br)CO: -118
COC1CCSC1 + OO ⇌ COC1CCS(=O)C1 + O: -217
COC1CCSC1 + ClCl ⇌ COC1CSCC1Cl + Cl: -124
COC1CCSC1 + ClCl ⇌ ClCOC1CCSC1 + Cl: -136
C1=C(C2CCC2)CCC1 + [H][H] ⇌ C1CCC(C2CCC2)C1: -103
C1=C(C2CCC2)CCC1 + Br ⇌ BrC1(C2CCC2)CCCC1: -71
C1=C(C2CCC2)CCC1 + Br ⇌ BrC1CCCC1C1CCC1: -63
C1=C(C2CCC2)CCC1 + ClCl ⇌ ClC1C=C(C2CCC2)CC1 + Cl: -134
C1=C(C2CCC2)CCC1 + O ⇌ OC1(C2CCC2)CCCC1: -39
C1=C(C2CCC2)CCC1 + ClCl ⇌ ClC1CCC=C1C1CCC1 + Cl: -135
C1=C(C2CCC2)CCC1 + O ⇌ OC1CCCC1C1CCC1: -28
C1=C(C2CCC2)CCC1 + [H][H] ⇌ CCC(C)C1=CCCC1: -147